Geometry and vibrations (calculated, isolated molecules, Å, at the energy minimum)

FN1CCCC1, C4H8FN

Frequencies (harmonic, cm-1): 80, 196, 413, 415, 675, 704, 811, 821, 826, 916, 941, 947, 968, 1050, 1058, 1165, 1221, 1241, 1264, 1269, 1323, 1324, 1345, 1372, 1478, 1490, 1497, 1521, 3064, 3072, 3078, 3088, 3120, 3137, 3150, 3154
Zero-point energy: 318.2 kJ/mol
Entropy at 298.15 K (vibrations below 60 cm^-1 counted as 60): 315.9 J/(mol K)
Rotational constants (GHz): 5.153, 3.823, 3.150

14
C4H8FN
H -0.240 2.000 1.010
H 0.533 0.622 1.802
H -0.277 -1.679 1.006
F -1.884 0.773 -0.311
H -1.526 -1.641 -0.244
H 1.204 -1.459 -0.854
N -1.166 0.142 0.781
H 1.960 0.666 -0.109
C 0.044 0.959 0.887
H 0.734 1.419 -1.118
H -0.008 -0.650 -1.836
C 0.900 0.665 -0.354
C -0.684 -1.100 0.175
C 0.408 -0.718 -0.835

N#C[C@@H]1CCN(C(=O)O)C1, C6H8N2O2

Frequencies (harmonic, cm-1): 36, 110, 122, 146, 176, 227, 283, 386, 494, 526, 530, 540, 602, 660, 781, 803, 871, 902, 967, 997, 1040, 1094, 1110, 1135, 1194, 1218, 1256, 1268, 1285, 1304, 1330, 1354, 1386, 1406, 1494, 1504, 1531, 1541, 1799, 2298, 3047, 3048, 3067, 3078, 3120, 3128, 3144, 3813
Zero-point energy: 377.7 kJ/mol
Entropy at 298.15 K (vibrations below 60 cm^-1 counted as 60): 399.5 J/(mol K)
Rotational constants (GHz): 3.324, 0.768, 0.643

18
C6H8N2O2
C -1.130 -0.859 -0.046
O -2.771 1.403 -0.292
H 0.148 -2.628 0.165
H -1.834 -1.013 -0.859
N -0.693 0.532 -0.005
H 1.064 -0.848 1.583
C 0.750 0.691 0.107
H -1.660 3.389 -0.269
H 1.012 1.436 0.853
C 1.188 -0.724 0.506
H -1.627 -1.131 0.887
H 0.447 -1.664 -1.286
O -0.954 2.744 -0.156
C 0.180 -1.617 -0.231
N 3.677 -1.225 -0.119
C -1.574 1.538 -0.161
C 2.579 -1.004 0.169
H 1.197 0.979 -0.846

N#C[C@@H]1CCN(C(F)(F)F)C1, C6H7F3N2

Frequencies (harmonic, cm-1): 24, 78, 102, 153, 217, 234, 274, 355, 428, 458, 507, 545, 603, 624, 629, 708, 778, 866, 907, 991, 1010, 1026, 1062, 1092, 1105, 1162, 1180, 1223, 1245, 1255, 1292, 1311, 1333, 1346, 1375, 1380, 1411, 1505, 1521, 1537, 2295, 3014, 3019, 3092, 3100, 3139, 3145, 3152
Zero-point energy: 351.8 kJ/mol
Entropy at 298.15 K (vibrations below 60 cm^-1 counted as 60): 410.8 J/(mol K)
Rotational constants (GHz): 2.479, 0.636, 0.583

18
C6H7F3N2
C 0.831 -1.180 0.400
H -0.211 -0.167 2.052
C 0.483 -1.062 -1.111
H 0.863 0.879 1.096
N 3.409 -1.220 0.846
C -0.343 0.218 -1.211
H -1.116 0.173 -1.971
F -2.641 1.630 -0.495
H 1.372 -1.021 -1.733
C 0.160 0.040 1.053
C 2.269 -1.211 0.656
F -0.907 2.608 0.312
F -2.172 1.455 1.610
H 0.401 -2.093 0.805
H 0.303 1.081 -1.408
C -1.653 1.483 0.384
N -0.939 0.308 0.126
H -0.108 -1.922 -1.412

N#C[C@@H]1CCN(C(N)=O)C1, C6H9N3O

Frequencies (harmonic, cm-1): 34, 89, 139, 152, 205, 221, 293, 388, 416, 458, 541, 564, 576, 661, 714, 780, 809, 848, 895, 936, 979, 1018, 1078, 1097, 1125, 1157, 1207, 1229, 1240, 1257, 1294, 1334, 1365, 1378, 1396, 1475, 1497, 1528, 1540, 1637, 1759, 2292, 3020, 3045, 3074, 3094, 3111, 3128, 3143, 3579, 3694
Zero-point energy: 409.7 kJ/mol
Entropy at 298.15 K (vibrations below 60 cm^-1 counted as 60): 401.1 J/(mol K)
Rotational constants (GHz): 2.546, 0.880, 0.826

19
C6H9N3O
N 0.548 -0.286 0.160
H 2.174 -2.159 2.142
C -0.671 1.202 -1.150
H -1.024 -1.639 0.548
H 1.495 1.345 -0.772
C 1.622 -0.967 0.648
C 0.728 0.603 -0.976
N 1.338 -1.846 1.679
C -0.871 2.339 -0.246
C -1.581 0.034 -0.741
N -1.042 3.212 0.493
H 0.591 -1.600 2.304
C -0.851 -0.568 0.457
H -1.607 -0.683 -1.561
H 1.016 0.050 -1.873
O 2.741 -0.836 0.183
H -2.597 0.343 -0.510
H -1.163 -0.081 1.385
H -0.847 1.536 -2.170

N#C[C@@H]1CCN(c2ccccc2)C1, C11H12N2

Frequencies (harmonic, cm-1): 47, 74, 103, 130, 149, 201, 243, 282, 333, 418, 435, 514, 524, 532, 555, 625, 654, 704, 761, 796, 826, 876, 884, 899, 973, 976, 988, 994, 1010, 1022, 1045, 1058, 1108, 1113, 1130, 1174, 1189, 1209, 1233, 1237, 1273, 1303, 1312, 1330, 1351, 1372, 1377, 1400, 1411, 1494, 1503, 1530, 1539, 1548, 1626, 1657, 2296, 2979, 3020, 3054, 3070, 3078, 3088, 3137, 3181, 3187, 3203, 3207, 3213
Zero-point energy: 548.9 kJ/mol
Entropy at 298.15 K (vibrations below 60 cm^-1 counted as 60): 436.8 J/(mol K)
Rotational constants (GHz): 2.360, 0.406, 0.354

25
C11H12N2
H 1.424 -2.017 -0.654
H -0.854 -2.301 0.269
C 0.999 1.314 -1.154
C 0.715 0.020 -0.692
H 0.327 2.130 -0.937
N -3.814 1.520 2.824
C -1.612 -1.062 1.896
N -0.440 -0.248 0.018
C 2.151 1.559 -1.890
C -2.413 0.037 1.187
H 3.942 0.736 -2.751
H -0.828 1.520 1.140
H -1.713 1.376 -0.391
H -2.230 -1.903 2.198
C 2.771 -0.745 -1.720
H -3.085 -0.408 0.453
H -1.145 -0.641 2.785
H 0.403 -1.670 1.338
C 1.623 -1.008 -0.986
C -1.319 0.815 0.456
C -3.201 0.865 2.094
C 3.047 0.537 -2.180
H 3.453 -1.556 -1.935
H 2.349 2.566 -2.233
C -0.551 -1.434 0.861

N#C[C@@H]1CCNC1, C5H8N2

Frequencies (harmonic, cm-1): 53, 168, 234, 314, 499, 537, 562, 622, 767, 884, 887, 952, 996, 1009, 1048, 1094, 1103, 1142, 1210, 1225, 1253, 1301, 1317, 1331, 1352, 1406, 1442, 1503, 1518, 1533, 2292, 2978, 2979, 3088, 3095, 3110, 3117, 3144, 3548
Zero-point energy: 338.6 kJ/mol
Entropy at 298.15 K (vibrations below 60 cm^-1 counted as 60): 336.8 J/(mol K)
Rotational constants (GHz): 6.210, 1.886, 1.607

15
C5H8N2
C 1.078 -0.519 0.147
H -1.414 1.504 -0.876
C -0.320 -1.104 -1.867
H 0.695 0.687 -1.626
H -0.961 1.573 1.581
H -0.243 -0.705 1.852
H 1.148 -1.603 0.173
N -0.708 -1.966 -2.534
C 0.157 -0.026 -1.005
H 1.151 0.348 2.161
N -0.310 1.204 0.902
C -0.990 0.699 -0.282
H 2.077 -0.115 0.012
H -1.783 -0.024 -0.047
C 0.424 0.047 1.411